Geometry (calculated, isolated molecules, Å, at the energy minimum)

CC(=O)CN(C)/C=C/B(O)O, C6H12BNO3:

Rotational constants (GHz): 2.236, 0.472, 0.438

23
CC(=O)CN(C)/C=C/B(O)O C6H12BNO3
H -1.987 0.991 -1.080
O -3.439 -1.545 -0.552
C 0.298 -1.455 -1.465
C 0.418 0.678 -0.327
C -1.714 -0.054 -1.235
H -0.962 -1.284 1.258
N -0.278 -0.172 -1.137
C -1.970 -0.872 1.205
H 4.015 0.707 1.329
C -2.474 -0.898 -0.213
B 2.308 1.609 1.020
O 1.602 2.751 1.293
H 2.115 3.353 1.834
H 1.282 -1.315 -1.908
H -2.053 -0.353 -2.226
O 3.571 1.523 1.555
C 1.667 0.505 0.164
H -2.641 -1.445 1.837
H 0.407 -2.098 -0.584
H -0.117 1.590 -0.088
H -0.343 -1.957 -2.186
H -1.901 0.157 1.562
H 2.196 -0.415 -0.055

CC(=O)CN(C)/C=C\C1CC1, C9H15NO:

Rotational constants (GHz): 1.394, 0.898, 0.651

26
CC(=O)CN(C)/C=C\C1CC1 C9H15NO
H 2.195 2.266 -0.290
O 2.045 -0.623 -1.665
H 0.337 3.672 -1.253
H -0.081 -2.356 -1.448
C 1.343 -0.998 -0.751
H -2.764 -2.124 -0.749
H 1.382 2.337 1.344
H -0.484 -0.692 -1.826
C 1.275 2.354 0.269
H 0.193 1.220 -1.265
H 2.926 -1.002 0.663
H 1.333 -0.535 1.325
C 0.046 1.682 -0.304
C -0.921 1.062 0.630
H 1.651 -2.220 0.971
C -2.038 -2.371 0.034
N -0.969 -1.392 0.133
C 1.859 -1.202 0.642
C -0.115 -1.347 -1.030
H -2.565 -2.429 0.983
H -0.464 3.726 0.382
C 0.167 3.183 -0.306
C -1.338 -0.209 0.773
H -1.615 -3.350 -0.183
H -2.059 -0.394 1.560
H -1.341 1.743 1.362

CC(=O)CN(C)/C=C\CCO, C8H15NO2:

Rotational constants (GHz): 1.733, 0.709, 0.603

26
CC(=O)CN(C)/C=C\CCO C8H15NO2
H -1.567 -0.668 -0.401
H -0.186 4.116 -0.795
C 0.221 3.374 -1.473
O -1.442 -0.219 2.037
C 0.594 0.843 -1.725
H 1.271 3.594 -1.673
H -1.565 -1.896 3.129
O -0.348 1.825 0.246
H 1.999 -1.600 1.599
C -0.928 -1.004 -1.222
H -0.304 3.413 -2.428
H 0.094 0.898 -2.695
H -1.374 -0.700 -2.168
H -0.796 0.336 1.582
C -0.099 -2.213 1.580
C -0.789 -1.328 2.617
C 1.260 -0.764 -0.100
C 1.103 -1.532 0.993
H 2.235 -0.305 -0.230
H -0.878 -2.090 -1.212
N 0.417 -0.465 -1.162
H -0.059 -1.006 3.368
C 0.098 2.002 -0.866
H -0.837 -2.501 0.837
H 1.657 1.021 -1.918
H 0.226 -3.129 2.079

CC(=O)CN(C)/C=C/NC(C)=O, C8H14N2O2:

Rotational constants (GHz): 1.455, 0.485, 0.404

26
CC(=O)CN(C)/C=C/NC(C)=O C8H14N2O2
H -1.134 0.758 -0.701
H 1.224 -0.522 2.920
O -0.163 3.235 -0.981
H 1.420 1.207 3.231
H 0.507 2.735 1.789
H 2.225 2.763 -1.639
O -0.330 -3.048 -0.154
C 0.771 0.457 2.782
C -0.753 -0.204 -0.395
H 0.451 -1.319 0.923
H 2.685 2.457 0.062
C 0.580 2.552 -0.310
H -2.243 -2.913 -2.827
H -2.333 -4.161 -1.570
C -1.011 -2.585 -1.053
N -1.234 -1.250 -1.207
H -0.194 0.468 3.302
H 2.054 1.144 -0.906
N 0.638 0.724 1.359
C 1.981 2.217 -0.734
H -1.812 -0.974 -1.978
C -1.672 -3.467 -2.085
C 0.103 -0.342 0.632
H -0.976 2.087 1.079
H -0.904 -4.050 -2.586
C 0.120 2.032 1.047

CC(=O)CN(C)/C=C\NC(C)=O, C8H14N2O2:

Rotational constants (GHz): 1.215, 0.624, 0.458

26
CC(=O)CN(C)/C=C\NC(C)=O C8H14N2O2
C 1.026 0.869 2.640
C -0.461 1.963 -0.493
C -0.086 1.118 -2.719
H -1.018 1.472 -3.183
C -0.049 1.977 0.780
H -0.963 2.825 -0.920
H 0.241 0.220 -3.241
N -0.243 0.828 -1.308
C 1.835 -0.341 3.033
C -0.331 -1.600 -0.755
H 2.781 -0.004 3.449
H -0.572 -3.706 -0.494
H -1.260 -3.054 -1.998
H -1.793 -0.495 -1.872
H -1.706 -0.126 -0.160
O 0.816 -1.594 -0.366
H -2.099 -2.781 -0.481
O 0.719 1.738 3.435
C -1.092 -0.312 -1.047
H 0.956 0.177 0.692
H -0.241 2.796 1.454
H 0.679 1.879 -2.850
H 1.300 -0.873 3.816
H 2.021 -1.014 2.199
C -1.111 -2.873 -0.933
N 0.653 0.908 1.324

CC(=O)CN(C)/C=C\S, C6H11NOS:

Rotational constants (GHz): 1.509, 1.300, 0.825

20
CC(=O)CN(C)/C=C\S C6H11NOS
H 2.318 -0.976 -1.547
C -1.271 1.751 -0.978
C -0.174 -1.001 2.497
C -0.159 -0.911 0.996
C -0.298 0.997 -1.530
H 1.295 -0.448 -2.883
C 1.290 -0.781 -1.847
C 0.869 0.047 0.406
O -0.898 -1.556 0.289
H -0.572 -0.066 2.894
H 0.715 -1.707 -1.775
H 1.859 -0.376 0.598
H -1.899 2.289 -1.672
H 0.815 0.990 0.949
H -0.286 0.991 -2.614
S -1.607 2.048 0.729
H 0.837 -1.120 2.887
H -0.800 -1.829 2.813
N 0.740 0.269 -1.007
H -2.774 1.392 0.797